**Deprotonation enthalpies, calculated (gas phase, 298.15 K, ±0.6 kcal/mol)**

COP(=O)(OC)C1CCCC1S

ion formed,atom,deprotonation enthalpy (kcal/mol)
COP(=O)(OC)C1CCCC1[S-],S,344.2

COP(=O)(OC)OC1CCCC1CO

ion formed,atom,deprotonation enthalpy (kcal/mol)
COP(=O)(OC)OC1CCCC1C[O-],O,365.9

COP(=O)(OC)OC1CCCC1N

ion formed,atom,deprotonation enthalpy (kcal/mol)
COP(=O)(OC)OC1CCCC1[NH-],N,382.8